Bond dissociation enthalpies of COC(C)=CSC, calculated (gas phase, 298.15 K, machine-learned potential, ±0.4 kcal/mol)

bond	radicals formed	bond dissociation enthalpy (kcal/mol)
C-C	CO[C]=CSC + methyl radical ([CH3])	102.2
C-H	COC(C)=[C]SC + hydrogen atom ([H])	101.3
C-O	methoxy radical (C[O]) + C[C]=CSC	99.0
C-H	[CH2]OC(C)=CSC + hydrogen atom ([H])	98.1
C-H	[CH2]SC=C(C)OC + hydrogen atom ([H])	93.7
C-H	[CH2]C(=CSC)OC + hydrogen atom ([H])	86.0
C-S	[CH]=C(C)OC + C[S]	85.3
C-S	COC(C)=C[S] + methyl radical ([CH3])	61.1
C-O	methyl radical ([CH3]) + CSC=C(C)[O]	52.5